Calculated forces (±0.9 kJ/mol/Å), one bond to hydrogen stretched or pressed. Atoms in the order of the SMILES, hydrogens last

molecule	bond	relaxed length (Å)	length (Å)	force on H, away from its neighbour (kJ/mol/Å)	energy above the relaxed shape (kJ/mol)
CC(C)[C@@H]1C[C@H]1Cc1ccccc1	C10–H28	1.080	1.405	-457.9	100.0
O=S1(=O)CCC=C1c1cccs1	C9–H18	1.079	1.295	-413.8	54.4